# Conformers of O=C(O)[C@H](Cc1cccs1)Oc1ccccc1 (calculated, isolated molecules, atoms numbered as in the SMILES, hydrogens last, machine-learned potential, ±0.1 kcal/mol)

| conformer | shape | relative energy (kcal/mol) |
| --- | --- | --- |
| 1 | O1-C2-O3-H18 -178°; O1-C2-C4-C5 -75°; C2-C4-C5-C6 169°; C4-C5-C6-C7 -115°; C2-C4-O11-C12 -88° | 0.00 |
| 2 | O1-C2-O3-H18 178°; O1-C2-C4-C5 -54°; C2-C4-C5-C6 -69°; C4-C5-C6-C7 -93°; C2-C4-O11-C12 -172° | 0.26 |
| 3 | O1-C2-O3-H18 178°; O1-C2-C4-C5 -79°; C2-C4-C5-C6 -58°; C4-C5-C6-C7 -78°; C2-C4-O11-C12 -79° | 0.42 |
| 4 | O1-C2-O3-H18 -1°; O1-C2-C4-C5 -108°; C2-C4-C5-C6 55°; C4-C5-C6-C7 -102°; C2-C4-O11-C12 -69° | 0.45 |
| 5 | O1-C2-O3-H18 -180°; O1-C2-C4-C5 -64°; C2-C4-C5-C6 176°; C4-C5-C6-C7 97°; C2-C4-O11-C12 -108° | 0.70 |